**Conformers, computed (gas phase, atoms numbered as in the SMILES, hydrogens last, ±0.1 kcal/mol)**

N#C[C@]1(Cl)CCNCC[C@@H]1N[C@@H](O)c1cnn[nH]1:

{"conformer": "1", "shape": "C9-C10-N11-C12 75°; C10-N11-C12-O13 58°; N11-C12-O13-H31 75°; N11-C12-C14-C15 -153°", "relative_energy_kcal_per_mol": 0.00}
{"conformer": "2", "shape": "C9-C10-N11-C12 63°; C10-N11-C12-O13 -87°; N11-C12-O13-H31 -43°; N11-C12-C14-C15 52°", "relative_energy_kcal_per_mol": 0.24}
{"conformer": "3", "shape": "C9-C10-N11-C12 53°; C10-N11-C12-O13 57°; N11-C12-O13-H31 -172°; N11-C12-C14-C15 -138°", "relative_energy_kcal_per_mol": 0.46}
{"conformer": "4", "shape": "C9-C10-N11-C12 142°; C10-N11-C12-O13 111°; N11-C12-O13-H31 -59°; N11-C12-C14-C15 34°; hydrogen bond N11-H···N7 2.14 Å; hydrogen bond O13-H···N1 2.07 Å", "relative_energy_kcal_per_mol": 1.02}
{"conformer": "5", "shape": "C9-C10-N11-C12 171°; C10-N11-C12-O13 177°; N11-C12-O13-H31 60°; N11-C12-C14-C15 -31°", "relative_energy_kcal_per_mol": 2.53}

N#C[C@]1(F)C[C@H]([N+](=O)[O-])CC[C@H]1C(=O)O:

{"conformer": "1", "shape": "C5-C6-N7-O8 -49°; C11-C12-C13-O14 16°; C12-C13-O15-H24 -178°; C2 on C3 equatorial; F4 on C3 axial; N7 on C6 equatorial; C13 on C12 equatorial", "relative_energy_kcal_per_mol": 0.00}
{"conformer": "2", "shape": "C5-C6-N7-O8 -44°; C11-C12-C13-O14 -145°; C12-C13-O15-H24 179°; C2 on C3 equatorial; F4 on C3 axial; N7 on C6 equatorial; C13 on C12 equatorial", "relative_energy_kcal_per_mol": 1.12}
{"conformer": "3", "shape": "C5-C6-N7-O8 137°; C11-C12-C13-O14 7°; C12-C13-O15-H24 -178°", "relative_energy_kcal_per_mol": 3.14}
{"conformer": "4", "shape": "C5-C6-N7-O8 -36°; C11-C12-C13-O14 -90°; C12-C13-O15-H24 3°; C2 on C3 equatorial; F4 on C3 axial; N7 on C6 equatorial; C13 on C12 equatorial", "relative_energy_kcal_per_mol": 4.16}
{"conformer": "5", "shape": "C5-C6-N7-O8 -51°; C11-C12-C13-O14 7°; C12-C13-O15-H24 -5°; C2 on C3 equatorial; F4 on C3 axial; N7 on C6 equatorial; C13 on C12 equatorial", "relative_energy_kcal_per_mol": 4.24}

N#C[C@]1(F)C[C@H]([N+](=O)[O-])CC[C@@H]1C(=O)O:

{"conformer": "1", "shape": "C5-C6-N7-O8 -59°; C11-C12-C13-O14 -106°; C12-C13-O15-H24 -179°; C2 on C3 equatorial; F4 on C3 axial; N7 on C6 equatorial; C13 on C12 axial", "relative_energy_kcal_per_mol": 0.00}
{"conformer": "2", "shape": "C5-C6-N7-O8 133°; C11-C12-C13-O14 58°; C12-C13-O15-H24 -178°; C2 on C3 equatorial; F4 on C3 axial; N7 on C6 equatorial; C13 on C12 axial", "relative_energy_kcal_per_mol": 1.44}
{"conformer": "3", "shape": "C5-C6-N7-O8 -131°; C11-C12-C13-O14 -39°; C12-C13-O15-H24 178°; C2 on C3 axial; F4 on C3 equatorial; N7 on C6 axial; C13 on C12 equatorial", "relative_energy_kcal_per_mol": 3.55}
{"conformer": "4", "shape": "C5-C6-N7-O8 -129°; C11-C12-C13-O14 110°; C12-C13-O15-H24 180°; C2 on C3 axial; F4 on C3 equatorial; N7 on C6 axial; C13 on C12 equatorial", "relative_energy_kcal_per_mol": 3.65}
{"conformer": "5", "shape": "C5-C6-N7-O8 -50°; C11-C12-C13-O14 0°; C12-C13-O15-H24 177°", "relative_energy_kcal_per_mol": 6.34}